Computed isomers (gas phase, 298.15 K)

**C12H14O2S (±1 kJ/mol)**

| isomer | relative enthalpy (kJ/mol) |
| --- | --- |
| C[S@](=O)[C@@H]1C[C@H]1/C=C\Oc1ccccc1 | 0 |
| C[S@](=O)[C@H]1C[C@@H]1/C=C/Oc1ccccc1 | 4 |
| C[S@](=O)[C@H]1C[C@H]1/C=C\Oc1ccccc1 | 6 |
| C[S@](=O)[C@H]1C[C@H]1/C=C/Oc1ccccc1 | 8 |

**C7H14NOP (±0.8 kJ/mol)**

| isomer | relative enthalpy (kJ/mol) |
| --- | --- |
| CC[C@H]1C(=O)N[C@@H]1P(C)C | 0 |
| CC[C@H]1C(=O)N[C@H]1P(C)C | 7 |

**C8H8O3 (±0.9 kJ/mol)**

| isomer | relative enthalpy (kJ/mol) |
| --- | --- |
| C#CCCC(=O)/C=C(\O)C=O | 0 |
| C#CCCC(=O)/C=C(/O)C=O | 18 |

**C16H22N4O2S (±4 kJ/mol)**

| isomer | relative enthalpy (kJ/mol) |
| --- | --- |
| CC(=O)N[C@H]1CC[C@@]2(NC(=O)c3ncccc3C)NCS[C@H]2C1 | 0 |
| CS[C@]1(O)CN[C@]2(/N=C(\C=O)c3ccc(CN)cc3N)CC[C@@H]21 | 277 |

**C19H19NO2S (±1.4 kJ/mol)**

| isomer | relative enthalpy (kJ/mol) |
| --- | --- |
| C#C[C@H](CC[C@H]1Cc2scnc2[C@@H]1C(=O)OC)c1ccccc1 | 0 |
| C#C[C@H](CC[C@H]1Cc2scnc2[C@H]1C(=O)OC)c1ccccc1 | 0 |
| C#C[C@H](CC[C@@H]1Cc2scnc2[C@H]1C(=O)OC)c1ccccc1 | 3 |
| C#C[C@H](CC[C@@H]1Cc2scnc2[C@@H]1C(=O)OC)c1ccccc1 | 4 |

**C9H11NO (±0.9 kJ/mol)**

| isomer | relative enthalpy (kJ/mol) |
| --- | --- |
| CCO/C=C/c1ccncc1 | 0 |
| CCO/C=C\c1ccncc1 | 2 |

**C9H11NO3 (±2 kJ/mol)**

| isomer | relative enthalpy (kJ/mol) |
| --- | --- |
| CC/C=N/OC(=O)Cc1ccco1 | 0 |
| CC(=O)OOCc1ccc(N)cc1 | 11 |
| CC#C/C=N\OC(=O)CCC(C)=O | 87 |
| CC#CCC(=O)O/N=C\CC(C)=O | 100 |

**C6H14NOP (±1.7 kJ/mol)**

| isomer | relative enthalpy (kJ/mol) |
| --- | --- |
| CCC(=O)NCP(C)C | 0 |
| CC(=O)N(C)CP(C)C | 27 |